Tautomers (computed, isolated molecules, 298.15 K, ±0.4 kcal/mol):

tautomer A: tautomer B, ΔH (A to B) (kcal/mol), ΔG (A to B) (kcal/mol)
- NCC(N)C=[N+]([O-])O: NCC(N)C[N+](=O)[O-], -13.8, -13.0